Bonds broken and formed (calculated, isolated molecules, 298.15 K, bond dissociation enthalpies in kJ/mol, ±2 kJ/mol):

CC(C)CC(O)C#N + chlorine (ClCl) → hydrogen chloride (Cl) + CC(C)(Cl)CC(O)C#N: ΔH -134.9 kJ/mol
  broken: H-C in CC(C)CC(O)C#N 404.1, Cl-Cl in chlorine (ClCl) 242.0
  formed: H-Cl in hydrogen chloride (Cl) 431.1, C-Cl in CC(C)(Cl)CC(O)C#N 349.9